**Computed bond strengths (isolated molecules, 298.15 K, ±0.02 eV)**

**C=CCC(CN)=NO**

bond: radicals formed, bond dissociation enthalpy (eV)
N-O: C=CCC(=[N])CN + hydroxyl radical ([OH]), 2.685
C-N: [CH2]C(CC=C)=NO + amino radical ([NH2]), 3.169
C-H: C=CCC([CH]N)=NO + hydrogen atom ([H]), 3.363
C-C: allyl radical ([CH2]C=C) + NC[C]=NO, 3.543
C-H: C=C[CH]C(CN)=NO + hydrogen atom ([H]), 3.596
O-H: C=CCC(CN)=N[O] + hydrogen atom ([H]), 3.670
C-C: vinyl radical ([CH]=C) + [CH2]C(CN)=NO, 3.804
C-C: C=CC[C]=NO + [CH2]N, 3.897
N-H: C=CCC(C[NH])=NO + hydrogen atom ([H]), 4.394
C-H: C=[C]CC(CN)=NO + hydrogen atom ([H]), 4.690
C-H: [CH]=CCC(CN)=NO + hydrogen atom ([H]), 4.822

**CS(=O)(=O)CC(=O)CN**

C-S: C[S](=O)=O + [CH2]C(=O)CN, 2.856
C-S: methyl radical ([CH3]) + NCC(=O)C[S](=O)=O, 3.223
C-H: CS(=O)(=O)CC(=O)[CH]N + hydrogen atom ([H]), 3.240
C-N: [CH2]C(=O)CS(C)(=O)=O + amino radical ([NH2]), 3.508
C-C: CS(=O)(=O)C[C]=O + [CH2]N, 3.519
C-C: [CH2]S(C)(=O)=O + NC[C]=O, 3.727
C-H: CS(=O)(=O)[CH]C(=O)CN + hydrogen atom ([H]), 4.340
N-H: CS(=O)(=O)CC(=O)C[NH] + hydrogen atom ([H]), 4.398
C-H: [CH2]S(=O)(=O)CC(=O)CN + hydrogen atom ([H]), 4.539